Conformers (calculated, gas phase, atoms numbered as in the SMILES, hydrogens last, ±0.1 kcal/mol)

**O=C(NOC(F)(F)F)Nc1ccc([N+](=O)[O-])cc1**

conformer  shape                                                                                         relative energy (kcal/mol)
1          O1-C2-N3-O4 156°; C2-N3-O4-C5 127°; N3-O4-C5-F6 178°; O1-C2-N9-C10 0°; C2-N9-C10-C11 -179°    0.00
2          O1-C2-N3-O4 157°; C2-N3-O4-C5 -86°; N3-O4-C5-F6 -179°; O1-C2-N9-C10 -3°; C2-N9-C10-C11 -179°  2.70
3          O1-C2-N3-O4 -11°; C2-N3-O4-C5 114°; N3-O4-C5-F6 -58°; O1-C2-N9-C10 1°; C2-N9-C10-C11 -170°    4.43

**CCOC(=O)c1cccc(S(C)(=O)=O)c1**

conformer  shape                                                                     relative energy (kcal/mol)
1          C1-C2-O3-C4 -180°; C2-O3-C4-O5 0°; O3-C4-C6-C7 -179°; C9-C10-S11-C12 92°  0.00
2          C1-C2-O3-C4 -83°; C2-O3-C4-O5 -2°; O3-C4-C6-C7 177°; C9-C10-S11-C12 -92°  0.13
3          C1-C2-O3-C4 83°; C2-O3-C4-O5 0°; O3-C4-C6-C7 -180°; C9-C10-S11-C12 -92°   0.17
4          C1-C2-O3-C4 -179°; C2-O3-C4-O5 0°; O3-C4-C6-C7 3°; C9-C10-S11-C12 97°     0.41
5          C1-C2-O3-C4 81°; C2-O3-C4-O5 1°; O3-C4-C6-C7 -4°; C9-C10-S11-C12 -102°    0.52

**CC#CCO[SiH2]C(=O)O**

conformer  shape                                                                      relative energy (kcal/mol)
1          C3-C4-O5-Si6 37°; C4-O5-Si6-C7 49°; O5-Si6-C7-O8 11°; Si6-C7-O9-H17 -179°  0.00
2          C3-C4-O5-Si6 62°; C4-O5-Si6-C7 -88°; O5-Si6-C7-O8 -170°; Si6-C7-O9-H17 7°  1.73
3          C3-C4-O5-Si6 -70°; C4-O5-Si6-C7 86°; O5-Si6-C7-O8 169°; Si6-C7-O9-H17 -6°  1.75
4          C3-C4-O5-Si6 92°; C4-O5-Si6-C7 -42°; O5-Si6-C7-O8 70°; Si6-C7-O9-H17 179°  2.50

**Cc1cc(C(=O)NB(O)O)co1**

conformer  shape                                                                                                                      relative energy (kcal/mol)
1          C3-C4-C5-O6 -176°; C4-C5-N7-B8 -180°; C5-N7-B8-O9 1°; N7-B8-O9-H18 0°; N7-B8-O10-H19 180°; hydrogen bond O9-H···O6 1.86 Å  0.00
2          C3-C4-C5-O6 1°; C4-C5-N7-B8 -179°; C5-N7-B8-O9 0°; N7-B8-O9-H18 0°; N7-B8-O10-H19 180°; hydrogen bond O9-H···O6 1.86 Å     0.32
3          C3-C4-C5-O6 175°; C4-C5-N7-B8 180°; C5-N7-B8-O9 178°; N7-B8-O9-H18 179°; N7-B8-O10-H19 180°                                12.06
4          C3-C4-C5-O6 18°; C4-C5-N7-B8 31°; C5-N7-B8-O9 -11°; N7-B8-O9-H18 177°; N7-B8-O10-H19 179°                                  12.48
5          C3-C4-C5-O6 153°; C4-C5-N7-B8 -33°; C5-N7-B8-O9 -171°; N7-B8-O9-H18 178°; N7-B8-O10-H19 -178°                              12.94

**COCCN(C)C(=O)C[Si](C)(C)C**

conformer  shape                                                                                      relative energy (kcal/mol)
1          C1-O2-C3-C4 -174°; O2-C3-C4-N5 62°; C3-C4-N5-C6 -98°; C4-N5-C7-O8 1°; N5-C7-C9-Si10 93°    0.00
2          C1-O2-C3-C4 -73°; O2-C3-C4-N5 -55°; C3-C4-N5-C6 -65°; C4-N5-C7-O8 9°; N5-C7-C9-Si10 101°   0.67
3          C1-O2-C3-C4 177°; O2-C3-C4-N5 -65°; C3-C4-N5-C6 86°; C4-N5-C7-O8 -5°; N5-C7-C9-Si10 95°    0.68
4          C1-O2-C3-C4 178°; O2-C3-C4-N5 -64°; C3-C4-N5-C6 88°; C4-N5-C7-O8 -4°; N5-C7-C9-Si10 -179°  1.60
5          C1-O2-C3-C4 -72°; O2-C3-C4-N5 -52°; C3-C4-N5-C6 -62°; C4-N5-C7-O8 11°; N5-C7-C9-Si10 167°  2.24

**OCC[C@@H]1CC[C@@H]1C(F)(F)F**

conformer  shape                                                                      relative energy (kcal/mol)
1          H12-O1-C2-C3 -179°; O1-C2-C3-C4 -62°; C2-C3-C4-C5 -66°; C6-C7-C8-F9 -169°  0.00
2          H12-O1-C2-C3 -178°; O1-C2-C3-C4 62°; C2-C3-C4-C5 -175°; C6-C7-C8-F9 70°    0.22
3          H12-O1-C2-C3 -67°; O1-C2-C3-C4 -61°; C2-C3-C4-C5 -68°; C6-C7-C8-F9 -48°    0.22
4          H12-O1-C2-C3 -57°; O1-C2-C3-C4 -52°; C2-C3-C4-C5 -164°; C6-C7-C8-F9 69°    0.41
5          H12-O1-C2-C3 -179°; O1-C2-C3-C4 -179°; C2-C3-C4-C5 -68°; C6-C7-C8-F9 71°   1.13